**Computed isomers (isolated molecules, 298.15 K)**

C7H10O4 (±0.009 eV)

| isomer | relative enthalpy (eV) |
| --- | --- |
| CCC(=O)/C=C(\O)OC(C)=O | 0.000 |
| CCC(=O)/C=C(/O)OC(C)=O | 0.385 |

C8H11N3O6 (±0.012 eV)

| isomer | relative enthalpy (eV) |
| --- | --- |
| NC(=O)OC(=O)N1C[C@@H](C=O)CC[C@H]1[N+](=O)[O-] | 0.000 |
| NC(=O)OC(=O)N1C[C@@H](C=O)CC[C@@H]1[N+](=O)[O-] | 0.099 |

C13H14O (±0.01 eV)

| isomer | relative enthalpy (eV) |
| --- | --- |
| C=CCC(=O)/C=C/Cc1ccccc1 | 0.000 |
| C=CCC(=O)/C=C\Cc1ccccc1 | 0.079 |

C14H14N4O2 (±0.013 eV)

| isomer | relative enthalpy (eV) |
| --- | --- |
| CO[C@@H](c1cccc2cnccc12)[C@H](C)c1nnno1 | 0.000 |
| CO[C@@H](c1cccc2cnccc12)[C@@H](C)c1nnno1 | 0.012 |

C8H12O (±0.018 eV)

| isomer | relative enthalpy (eV) |
| --- | --- |
| CCc1cocc1CC | 0.000 |
| CC#CCCCC(C)=O | 0.912 |
| C=C(C)[C@@H]1O[C@H]1C(=C)C | 1.489 |
| C=C/C=C/C=C/COC | 1.492 |
| CC(=O)C[C@@H]1[C@H]2[C@H](C)[C@@H]12 | 1.566 |
| C=C/C=C/[C@@H]1C[C@@H]1OC | 1.897 |

C4H7NO3S (±0.008 eV)

| isomer | relative enthalpy (eV) |
| --- | --- |
| CSCC(=O)O/N=C\O | 0.000 |
| CSCC(=O)O/N=C/O | 0.121 |